**Reaction energies (computed, gas phase, 298.15 K, machine-learned potential, ±3 kJ/mol)**

reaction: type; heat of reaction (kJ/mol)
CC(C)(S)CC(N)=O + ClCl -> CC(C)(S)C(Cl)C(N)=O + Cl: chlorination of a saturated carbon; -117.0
CN(C)C1CCNS1 + ClCl -> CN(C)C1(Cl)CCNS1 + Cl: chlorination of a saturated carbon; -137.8